# Reaction enthalpies from bond strengths, computed (isolated molecules, 298.15 K, bond dissociation enthalpies in kJ/mol, from a machine-learned potential, ±2 kJ/mol)

CCCN=CC1CCC1 + ClCl (chlorine) → ClCN=CC1CCC1 + CCCl (chloroethane); broken C-C in CCCN=CC1CCC1 325.5, Cl-Cl in ClCl (chlorine) 242.0; formed C-Cl in ClCN=CC1CCC1 300.5, C-Cl in CCCl (chloroethane) 354.2; ΔH 567.5 - 654.7 = -87.2 kJ/mol

CC#CC1CCN=N1 + ClCl (chlorine) → CC#CC1CC(Cl)N=N1 + Cl (hydrogen chloride); broken C-H in CC#CC1CCN=N1 362.5, Cl-Cl in ClCl (chlorine) 242.0; formed C-Cl in CC#CC1CC(Cl)N=N1 292.2, H-Cl in Cl (hydrogen chloride) 431.1; ΔH 604.5 - 723.3 = -118.8 kJ/mol

CC(F)CC(N)=O + ClCl (chlorine) → CCl (chloromethane) + NC(=O)CC(F)Cl; broken C-C in CC(F)CC(N)=O 388.6, Cl-Cl in ClCl (chlorine) 242.0; formed C-Cl in CCl (chloromethane) 349.7, C-Cl in NC(=O)CC(F)Cl 355.7; ΔH 630.6 - 705.4 = -74.8 kJ/mol

CC(=O)CC(O)P(C)C + F (hydrogen fluoride) → CF (fluoromethane) + CP(C)C(O)CC=O; broken C-C in CC(=O)CC(O)P(C)C 359.1, F-H in F (hydrogen fluoride) 570.3; formed C-F in CF (fluoromethane) 461.5, C-H in CP(C)C(O)CC=O 376.6; ΔH 929.4 - 838.1 = 91.3 kJ/mol